# Acidities, computed (gas phase, 298.15 K, from a machine-learned potential, ±2 kJ/mol)

## CC=CC(=O)CS(C)(=O)=O

ion formed                 atom  deprotonation enthalpy (kJ/mol)
CC=CC(=O)[CH-]S(C)(=O)=O   C     1416
[CH2-]S(=O)(=O)CC(=O)C=CC  C     1511

## CC(=O)Nc1ccc(C)o1

ion formed              atom  deprotonation enthalpy (kJ/mol)
CC(=O)[N-]c1ccc(C)o1    N     1445
[CH2-]C(=O)Nc1ccc(C)o1  C     1542

## NCC(O)C(O)CC(F)F

ion formed           atom  deprotonation enthalpy (kJ/mol)
NCC([O-])C(O)CC(F)F  O     1474
NCC(O)C([O-])CC(F)F  O     1475

## O=C1CC([N+](=O)[O-])CCN1[N+](=O)[O-]

ion formed                                atom  deprotonation enthalpy (kJ/mol)
O=C1[CH-]C([N+](=O)[O-])CCN1[N+](=O)[O-]  C     1415
O=C1C[C-]([N+](=O)[O-])CCN1[N+](=O)[O-]   C     1420

## O=[N+]([O-])OC1CCCC1O

ion formed                atom  deprotonation enthalpy (kJ/mol)
O=[N+]([O-])OC1CCCC1[O-]  O     1511